# Bond lengths and angles of CC(C)[C@@H]1C[C@@H]([N+](=O)[O-])CN[C@@H]1CO (calculated, isolated molecules, atoms numbered as in the SMILES, hydrogens last)

bond: length (Å)
- C1-C2: 1.528
- C2-C3: 1.529
- C2-C4: 1.547
- C4-C5: 1.536
- C5-C6: 1.521
- C6-N7: 1.498
- N7=O8: 1.222
- N7-O9: 1.222
- C6-C10: 1.521
- C10-N11: 1.453
- N11-C12: 1.460
- C12-C13: 1.512
- C13-O14: 1.425
- C12-C4: 1.540

angle: value (degrees)
- C1-C2-C3: 107.3
- C1-C2-C4: 113.7
- C3-C2-C4: 110.9
- C2-C4-C5: 114.6
- C2-C4-C12: 114.0
- C5-C4-C12: 106.3
- C4-C5-C6: 110.9
- C5-C6-N7: 109.4
- C5-C6-C10: 110.5
- N7-C6-C10: 109.5
- C6-N7-O8: 117.5
- C6-N7-O9: 117.5
- O8-N7-O9: 125.0
- C6-C10-N11: 106.7